**Reaction thermochemistry, computed (isolated molecules, 298.15 K, machine-learned potential, ±3 kJ/mol)**

reaction: reaction enthalpy (kJ/mol)
CCC1CCC1P(C)C + ClCl → CCC1C(Cl)CC1P(C)C + Cl: -137.0
CCC1CCC1P(C)C + [H][H] → CCC(C)C(C)P(C)C: -130.7
CCC1CCC1P(C)C + ClCl → CP(C)C1CCC1CCCl + Cl: -121.6
CCC1CCC1P(C)C + [H][H] → CCC(CC)CP(C)C: -131.7